# Conformers of NC(=O)[C@]1(Cl)CCNC1, computed (gas phase, atoms numbered as in the SMILES, hydrogens last, from a machine-learned potential, ±0.1 kcal/mol)

{"conformer": "1", "shape": "H10-N1-C2-O3 -1°; N1-C2-C4-Cl5 -1°", "relative_energy_kcal_per_mol": 0.00}
{"conformer": "2", "shape": "H10-N1-C2-O3 -1°; N1-C2-C4-Cl5 -4°", "relative_energy_kcal_per_mol": 0.13}
{"conformer": "3", "shape": "H10-N1-C2-O3 -4°; N1-C2-C4-Cl5 -9°", "relative_energy_kcal_per_mol": 2.23}
{"conformer": "4", "shape": "H10-N1-C2-O3 -176°; N1-C2-C4-Cl5 -170°; hydrogen bond N1-H···N8 2.12 Å", "relative_energy_kcal_per_mol": 3.22}